# Enthalpies of isomers, calculated (gas phase, 298.15 K, from a machine-learned potential, ±0.5 kcal/mol)

## C8H10O5

isomer: enthalpy above the lowest of these (kcal/mol)
CC(=O)CC(=O)CC(=O)OC(C)=O: 0.0
O=C(O)CCC(O)(O)c1ccco1: 4.0
CC(=O)O[C@@H](C=O)/C=C/CC(=O)O: 10.3
CC(=O)O[C@@H](O)/C=C/C(=O)C(C)=O: 17.7
COC(=O)C(=O)CCC(=O)C(C)=O: 18.0
C#CCCOC(=O)OCOC(C)=O: 36.9

## C18H25N3O2S

CC(=O)[C@@H]1CCCCCC[C@@]1(C=O)/N=C/n1ncc2c1CCCS2: 0.0
CC(=O)[C@@H]1CCCCCC[C@]1(C=O)/N=C/n1ncc2c1CCCS2: 0.4
CC(=O)[C@@H]1CCCCCC[C@]1(C=O)/N=C\n1ncc2c1CCCS2: 5.5
CC(=O)[C@@H]1CCCCCC[C@@]1(C=O)/N=C\n1ncc2c1CCCS2: 6.3